# Computed reaction enthalpies from bond strengths (isolated molecules, 298.15 K, bond dissociation enthalpies in kJ/mol, machine-learned potential, ±1.8 kJ/mol)

COCO[SiH3] + Br (hydrogen bromide) -> COCO[SiH2]Br + [H][H] (hydrogen)
Broken: Si-H in COCO[SiH3] 390, Br-H in Br (hydrogen bromide) 365
Formed: Si-Br in COCO[SiH2]Br 412, H-H in [H][H] (hydrogen) 435
ΔH = 755 - 847 = -92 kJ/mol